Calculated positions (Å), a relaxed molecule. Atoms in the order of the SMILES, hydrogens last

**O=C(C[SiH3])/N=C\c1ccc(C(F)(F)F)cc1**

O1: at (0.904, 1.851, -2.491)
C2: at (0.889, 1.987, -1.288)
C3: at (2.110, 1.911, -0.419)
Si4: at (2.709, 3.612, 0.134)
N5: at (-0.264, 2.391, -0.603)
C6: at (-1.106, 1.621, -0.047)
C7: at (-1.116, 0.146, 0.029)
C8: at (-1.845, -0.430, 1.072)
C9: at (-1.877, -1.806, 1.243)
C10: at (-1.187, -2.616, 0.350)
C11: at (-1.254, -4.110, 0.492)
F12: at (-1.430, -4.481, 1.763)
F13: at (-2.274, -4.622, -0.210)
F14: at (-0.140, -4.701, 0.051)
C15: at (-0.479, -2.060, -0.711)
C16: at (-0.441, -0.682, -0.874)
H17: at (2.898, 1.421, -0.989)
H18: at (1.893, 1.326, 0.477)
H19: at (4.023, 3.446, 0.784)
H20: at (2.843, 4.494, -1.038)
H21: at (1.759, 4.194, 1.097)
H22: at (-1.925, 2.106, 0.482)
H23: at (-2.383, 0.209, 1.760)
H24: at (-2.429, -2.245, 2.061)
H25: at (0.038, -2.701, -1.409)
H26: at (0.088, -0.261, -1.715)

Double bonds: O1=C2, N5=C6
Aromatic bonds: C7:C8, C7:C16, C8:C9, C9:C10, C10:C15, C15:C16